## Electron affinities of radicals, computed (isolated molecules, 298.15 K, ±2 kJ/mol)

radical: anion, electron affinity (kJ/mol)
[CH2]S(=O)(=O)OCC=CCCO: [CH2-]S(=O)(=O)OCC=CCCO, 256.7
CS(=O)(=O)OCC=CCC[O]: CS(=O)(=O)OCC=CCC[O-], 272.7
[O]C(=O)c1nc(F)co1: O=C([O-])c1nc(F)co1, 398.4